## Computed conformers (gas phase, atoms numbered as in the SMILES, hydrogens last, machine-learned potential, ±0.004 eV)

### CCc1cccc(C(=O)OCc2ccccc2)c1

{"conformer": "1", "shape": "C1-C2-C3-C4 94°; C6-C7-C8-O9 -177°; C7-C8-O10-C11 -179°; C8-O10-C11-C12 88°; O10-C11-C12-C13 88°", "energy_above_the_lowest_ev": 0.000}
{"conformer": "2", "shape": "C1-C2-C3-C4 90°; C6-C7-C8-O9 174°; C7-C8-O10-C11 177°; C8-O10-C11-C12 -85°; O10-C11-C12-C13 102°", "energy_above_the_lowest_ev": 0.001}
{"conformer": "3", "shape": "C1-C2-C3-C4 -93°; C6-C7-C8-O9 -3°; C7-C8-O10-C11 177°; C8-O10-C11-C12 -88°; O10-C11-C12-C13 91°", "energy_above_the_lowest_ev": 0.003}
{"conformer": "4", "shape": "C1-C2-C3-C4 -90°; C6-C7-C8-O9 0°; C7-C8-O10-C11 -180°; C8-O10-C11-C12 180°; O10-C11-C12-C13 89°", "energy_above_the_lowest_ev": 0.017}
{"conformer": "5", "shape": "C1-C2-C3-C4 82°; C6-C7-C8-O9 -178°; C7-C8-O10-C11 180°; C8-O10-C11-C12 -178°; O10-C11-C12-C13 -90°", "energy_above_the_lowest_ev": 0.017}

### CC[C@@H](C)CC(C)C

{"conformer": "1", "shape": "C1-C2-C3-C4 63°; C2-C3-C5-C6 178°; C3-C5-C6-C7 -57°", "energy_above_the_lowest_ev": 0.000}
{"conformer": "2", "shape": "C1-C2-C3-C4 173°; C2-C3-C5-C6 -179°; C3-C5-C6-C7 -58°", "energy_above_the_lowest_ev": 0.002}
{"conformer": "3", "shape": "C1-C2-C3-C4 59°; C2-C3-C5-C6 58°; C3-C5-C6-C7 179°", "energy_above_the_lowest_ev": 0.004}
{"conformer": "4", "shape": "C1-C2-C3-C4 -66°; C2-C3-C5-C6 55°; C3-C5-C6-C7 -179°", "energy_above_the_lowest_ev": 0.011}
{"conformer": "5", "shape": "C1-C2-C3-C4 178°; C2-C3-C5-C6 99°; C3-C5-C6-C7 -166°", "energy_above_the_lowest_ev": 0.072}

### N#CC[C@@H]1CCN=N1

{"conformer": "1", "shape": "C2-C3-C4-C5 -64°", "energy_above_the_lowest_ev": 0.000}
{"conformer": "2", "shape": "C2-C3-C4-C5 48°", "energy_above_the_lowest_ev": 0.002}
{"conformer": "3", "shape": "C2-C3-C4-C5 51°", "energy_above_the_lowest_ev": 0.012}
{"conformer": "4", "shape": "C2-C3-C4-C5 -67°", "energy_above_the_lowest_ev": 0.020}
{"conformer": "5", "shape": "C2-C3-C4-C5 -174°", "energy_above_the_lowest_ev": 0.069}

### C#CCCC(OC)(OC)Oc1ccccc1

{"conformer": "1", "shape": "C2-C3-C4-C5 83°; C3-C4-C5-O6 -56°; C4-C5-O6-C7 -69°; C4-C5-O8-C9 -179°; C4-C5-O10-C11 -50°", "energy_above_the_lowest_ev": 0.000}
{"conformer": "2", "shape": "C2-C3-C4-C5 82°; C3-C4-C5-O6 175°; C4-C5-O6-C7 176°; C4-C5-O8-C9 61°; C4-C5-O10-C11 -62°", "energy_above_the_lowest_ev": 0.029}
{"conformer": "3", "shape": "C2-C3-C4-C5 83°; C3-C4-C5-O6 -58°; C4-C5-O6-C7 -68°; C4-C5-O8-C9 61°; C4-C5-O10-C11 -177°", "energy_above_the_lowest_ev": 0.032}
{"conformer": "4", "shape": "C2-C3-C4-C5 -175°; C3-C4-C5-O6 -175°; C4-C5-O6-C7 -173°; C4-C5-O8-C9 -137°; C4-C5-O10-C11 -53°", "energy_above_the_lowest_ev": 0.032}
{"conformer": "5", "shape": "C2-C3-C4-C5 -179°; C3-C4-C5-O6 -51°; C4-C5-O6-C7 -67°; C4-C5-O8-C9 -50°; C4-C5-O10-C11 178°", "energy_above_the_lowest_ev": 0.057}

### C=Cc1ccc2cc(O)ccc2c1

{"conformer": "1", "shape": "C1-C2-C3-C4 0°; C7-C8-O9-H20 1°", "energy_above_the_lowest_ev": 0.000}
{"conformer": "2", "shape": "C1-C2-C3-C4 -160°; C7-C8-O9-H20 -180°", "energy_above_the_lowest_ev": 0.060}

### COC(=O)c1ncc(NC(=O)[C@@H]2Cc3nnoc3C2)nn1

{"conformer": "1", "shape": "C1-O2-C3-O4 1°; O2-C3-C5-N6 -160°; C7-C8-N9-C10 2°; C8-N9-C10-O11 -3°; N9-C10-C12-C13 -80°", "energy_above_the_lowest_ev": 0.000}
{"conformer": "2", "shape": "C1-O2-C3-O4 -1°; O2-C3-C5-N6 -18°; C7-C8-N9-C10 -1°; C8-N9-C10-O11 -2°; N9-C10-C12-C13 -86°", "energy_above_the_lowest_ev": 0.011}
{"conformer": "3", "shape": "C1-O2-C3-O4 -1°; O2-C3-C5-N6 166°; C7-C8-N9-C10 -2°; C8-N9-C10-O11 2°; N9-C10-C12-C13 -147°", "energy_above_the_lowest_ev": 0.020}
{"conformer": "4", "shape": "C1-O2-C3-O4 0°; O2-C3-C5-N6 180°; C7-C8-N9-C10 1°; C8-N9-C10-O11 0°; N9-C10-C12-C13 57°", "energy_above_the_lowest_ev": 0.051}